**Calculated conformers (isolated molecules, atoms numbered as in the SMILES, hydrogens last, machine-learned potential, ±0.1 kcal/mol)**

**O=[N+]([O-])CC(=S)c1ccc(F)cc1**

conformer: shape | energy above the lowest (kcal/mol)
- 1: O1-N2-C4-C5 136°; N2-C4-C5-S6 127°; C4-C5-C7-C8 -16° | 0.00
- 2: O1-N2-C4-C5 -70°; N2-C4-C5-S6 -85°; C4-C5-C7-C8 166° | 1.45

**O=[N+]([O-])c1ccc(C(=S)CCO)cc1**

- 1: O1-N2-C4-C5 0°; C6-C7-C8-S9 30°; C7-C8-C10-C11 -109°; C8-C10-C11-O12 66°; C10-C11-O12-H21 -172° | 0.00
- 2: O1-N2-C4-C5 0°; C6-C7-C8-S9 15°; C7-C8-C10-C11 -90°; C8-C10-C11-O12 175°; C10-C11-O12-H21 69° | 1.19
- 3: O1-N2-C4-C5 -180°; C6-C7-C8-S9 153°; C7-C8-C10-C11 -65°; C8-C10-C11-O12 -55°; C10-C11-O12-H21 -55° | 1.28
- 4: O1-N2-C4-C5 1°; C6-C7-C8-S9 -146°; C7-C8-C10-C11 102°; C8-C10-C11-O12 76°; C10-C11-O12-H21 -45° | 1.37
- 5: O1-N2-C4-C5 179°; C6-C7-C8-S9 -34°; C7-C8-C10-C11 -58°; C8-C10-C11-O12 -58°; C10-C11-O12-H21 180° | 1.67

**O=[N+]([O-])c1ccc(CC(=S)C2CCC2)cc1**

- 1: O1-N2-C4-C5 -179°; C6-C7-C8-C9 106°; C7-C8-C9-S10 106°; C8-C9-C11-C12 -172° | 0.00
- 2: O1-N2-C4-C5 -2°; C6-C7-C8-C9 -109°; C7-C8-C9-S10 -109°; C8-C9-C11-C12 65° | 0.01
- 3: O1-N2-C4-C5 -1°; C6-C7-C8-C9 -70°; C7-C8-C9-S10 119°; C8-C9-C11-C12 -162° | 0.04
- 4: O1-N2-C4-C5 -179°; C6-C7-C8-C9 -68°; C7-C8-C9-S10 117°; C8-C9-C11-C12 -166° | 0.05
- 5: O1-N2-C4-C5 2°; C6-C7-C8-C9 63°; C7-C8-C9-S10 -99°; C8-C9-C11-C12 -175° | 0.43